Geometry, calculated (gas phase, Å, at the energy minimum)

**C#C[C@H](O)CC(=O)C[S@](C)=O, C7H10O3S**

21
C#C[C@H](O)CC(=O)C[S@](C)=O
C 2.2537 -0.3368 1.8381
C 1.0609 -0.4756 1.9417
C -0.3987 -0.6283 2.0692
O -0.7870 -1.9804 2.1957
C -1.1217 0.0679 0.9190
C -0.8594 -0.5676 -0.4205
O -0.3004 -1.6396 -0.5499
C -1.2932 0.2116 -1.6333
S -0.1956 1.6315 -1.9991
C 1.3689 0.7539 -1.9089
O -0.2448 2.5495 -0.8377
H 3.3070 -0.2243 1.7649
H -0.7020 -0.1476 2.9986
H -0.5091 -2.4114 1.3795
H -0.8448 1.1239 0.8485
H -2.2002 0.0295 1.0965
H -1.2905 -0.4285 -2.5140
H -2.2707 0.6730 -1.4959
H 1.5372 0.4007 -0.8931
H 2.1320 1.4761 -2.1875
H 1.3584 -0.0776 -2.6116

Rotational constants (GHz): 1.545, 0.645, 0.580

**C#C[C@H](O)CC(=O)C[S@@](C)=O, C7H10O3S**

21
C#C[C@H](O)CC(=O)C[S@@](C)=O
C -0.1585 0.2706 2.8015
C -0.8484 0.5679 1.8594
C -1.6548 0.9384 0.6887
O -2.3213 -0.1571 0.1108
C -0.7994 1.7050 -0.3387
C 0.4170 0.9577 -0.8237
O 1.5397 1.3110 -0.5339
C 0.2319 -0.2358 -1.7475
S 0.5411 -1.8874 -1.0406
C 2.0457 -1.5578 -0.1313
O -0.5086 -2.1605 -0.0197
H 0.4320 -0.0016 3.6408
H -2.4305 1.6302 1.0199
H -1.7496 -0.9443 0.1734
H -0.4492 2.6357 0.1040
H -1.4491 1.9234 -1.1881
H -0.7794 -0.3079 -2.1442
H 0.9494 -0.1505 -2.5645
H 2.8047 -1.1736 -0.8088
H 1.8416 -0.8446 0.6626
H 2.3458 -2.5186 0.2797

Rotational constants (GHz): 1.235, 0.827, 0.760

**C=CCC[C@](N)(C#N)c1ccc(C(F)(F)F)cc1, C13H13F3N2**

31
C=CCC[C@](N)(C#N)c1ccc(C(F)(F)F)cc1
C -1.1540 -4.7663 -1.0171
C -0.2070 -3.9969 -0.4840
C -0.4597 -2.9571 0.5633
C -0.1001 -1.5626 0.0542
C -0.3926 -0.4265 1.0526
N 0.3784 -0.6422 2.2732
C -1.8507 -0.4192 1.3341
N -2.9804 -0.4478 1.5829
C 0.0126 0.8983 0.4200
C -0.9033 1.6748 -0.2853
C -0.4962 2.8455 -0.9129
C 0.8316 3.2450 -0.8323
C 1.2829 4.4852 -1.5445
F 2.3096 5.0731 -0.9216
F 1.6907 4.2144 -2.7933
F 0.3039 5.3895 -1.6442
C 1.7538 2.4760 -0.1317
C 1.3446 1.3049 0.4912
H -0.9223 -5.4984 -1.7767
H -2.1856 -4.6835 -0.7012
H 0.8183 -4.1033 -0.8233
H 0.1438 -3.1903 1.4444
H -1.5101 -2.9876 0.8601
H 0.9645 -1.5063 -0.1783
H -0.6515 -1.3569 -0.8646
H 0.2111 0.1137 2.9264
H 0.0828 -1.4970 2.7260
H -1.9414 1.3762 -0.3395
H -1.2117 3.4490 -1.4516
H 2.7846 2.7924 -0.0678
H 2.0535 0.7042 1.0415

Rotational constants (GHz): 0.871, 0.171, 0.164

**CCOc1ccc(C(=O)Nc2nc[nH]n2)cc1NC(C)=O, C13H15N5O3**

36
CCOc1ccc(C(=O)Nc2nc[nH]n2)cc1NC(C)=O
C 3.7218 -1.6610 2.9000
C 3.1766 -0.3954 2.2892
O 1.9113 -0.7108 1.7166
C 1.2258 0.3002 1.1125
C 1.6810 1.6050 0.9884
C 0.8876 2.5510 0.3467
C -0.3532 2.1993 -0.1642
C -1.1597 3.2781 -0.8037
O -1.0385 4.4445 -0.4782
N -2.0947 2.9209 -1.7483
C -2.1363 1.7388 -2.4824
N -1.0437 1.1829 -3.0687
C -1.5450 0.0941 -3.6157
N -2.8652 0.0341 -3.4015
N -3.2689 1.0786 -2.6468
C -0.8253 0.8931 -0.0143
C -0.0339 -0.0609 0.6031
N -0.4195 -1.3998 0.7775
C -1.3259 -2.1001 0.0321
C -1.4601 -3.5517 0.4258
O -1.9986 -1.6113 -0.8582
H 3.8484 -2.4286 2.1394
H 4.6896 -1.4641 3.3575
H 3.0472 -2.0360 3.6672
H 3.8412 -0.0158 1.5102
H 3.0471 0.3840 3.0436
H 2.6449 1.8916 1.3783
H 1.2246 3.5719 0.2442
H -2.6930 3.6764 -2.0385
H -1.0006 -0.6518 -4.1667
H -3.5100 -0.7028 -3.6187
H -1.7992 0.6012 -0.3691
H 0.1751 -1.9272 1.3934
H -1.6021 -4.1412 -0.4749
H -2.3482 -3.6623 1.0460
H -0.6005 -3.9250 0.9784

Rotational constants (GHz): 0.431, 0.233, 0.166

**CC(C)[C@H]1O[C@@H]1CCO, C7H14O2**

23
CC(C)[C@H]1O[C@@H]1CCO
C 2.3196 1.0169 -0.3216
C 0.9827 1.3427 0.3339
C 1.1506 1.6984 1.8055
C 0.0525 0.1719 0.1926
O -1.3425 0.4396 0.4210
C -0.9066 0.0625 -0.9047
C -1.4279 -1.2394 -1.4528
C -1.6115 -2.3384 -0.4174
O -2.6397 -2.0448 0.5058
H 2.1991 0.7926 -1.3813
H 2.7817 0.1519 0.1575
H 3.0083 1.8554 -0.2271
H 0.5227 2.1878 -0.1845
H 1.7956 2.5683 1.9248
H 1.6045 0.8676 2.3489
H 0.1871 1.9178 2.2627
H 0.3956 -0.7444 0.6664
H -0.9320 0.8974 -1.5989
H -0.7374 -1.5801 -2.2293
H -2.3908 -1.0579 -1.9337
H -1.9019 -3.2584 -0.9213
H -0.6668 -2.5394 0.0993
H -2.4428 -1.1677 0.8543

Rotational constants (GHz): 3.191, 0.854, 0.773

**CCO[C@H]1CC[C@H]([Si](C)(C)C)SC1, C10H22OSSi**

35
CCO[C@H]1CC[C@H]([Si](C)(C)C)SC1
C 4.8082 0.0885 -2.7728
C 3.9148 -0.2525 -1.6051
O 2.6648 0.3770 -1.8145
C 1.7235 0.1420 -0.7796
C 0.7055 1.2644 -0.8544
C -0.3706 1.1786 0.2251
C -1.1875 -0.1134 0.1596
Si -2.5852 -0.1876 1.4345
C -1.8692 -0.1361 3.1571
C -3.6883 1.2956 1.1560
C -3.5540 -1.7610 1.1807
S -0.1250 -1.5629 0.3625
C 1.0656 -1.2206 -0.9516
H 5.7929 -0.3573 -2.6397
H 4.9210 1.1674 -2.8580
H 4.3783 -0.2868 -3.6994
H 4.3494 0.1038 -0.6642
H 3.7946 -1.3377 -1.5236
H 2.2295 0.1704 0.1943
H 1.2393 2.2124 -0.7790
H 0.2417 1.2337 -1.8445
H -1.0417 2.0352 0.1191
H 0.0957 1.2555 1.2110
H -1.6559 -0.1891 -0.8304
H -1.2110 -0.9876 3.3325
H -1.2906 0.7737 3.3227
H -2.6648 -0.1641 3.9036
H -4.5447 1.2634 1.8318
H -3.1588 2.2310 1.3396
H -4.0722 1.3206 0.1350
H -2.9322 -2.6377 1.3632
H -3.9316 -1.8291 0.1593
H -4.4086 -1.8044 1.8579
H 0.5677 -1.2610 -1.9221
H 1.7997 -2.0243 -0.9068

Rotational constants (GHz): 1.524, 0.262, 0.246